Conformers (calculated, isolated molecules, atoms numbered as in the SMILES, hydrogens last, ±0.1 kcal/mol):

**CS[C@H]1C[C@@H](C(C)C)CC[C@H]1Cl**

conformer: shape | ΔE (kcal/mol)
- 1: C1-S2-C3-C4 -179°; C4-C5-C6-C7 -57°; S2 on C3 equatorial; C6 on C5 equatorial; Cl12 on C11 axial | 0.00
- 2: C1-S2-C3-C4 78°; C4-C5-C6-C7 57°; S2 on C3 equatorial; C6 on C5 equatorial; Cl12 on C11 axial | 0.02
- 3: C1-S2-C3-C4 78°; C4-C5-C6-C7 -168°; S2 on C3 equatorial; C6 on C5 equatorial; Cl12 on C11 axial | 0.05
- 4: C1-S2-C3-C4 175°; C4-C5-C6-C7 58°; S2 on C3 equatorial; C6 on C5 equatorial; Cl12 on C11 axial | 0.08
- 5: C1-S2-C3-C4 -41°; C4-C5-C6-C7 58°; S2 on C3 equatorial; C6 on C5 equatorial; Cl12 on C11 axial | 0.38

**CS[C@H]1C[C@@H](C)CC[C@@H]1N(C)C**

- 1: C1-S2-C3-C4 156°; C8-C9-N10-C11 -50°; S2 on C3 equatorial; C6 on C5 equatorial; N10 on C9 equatorial | 0.00
- 2: C1-S2-C3-C4 53°; C8-C9-N10-C11 -61°; S2 on C3 equatorial; C6 on C5 equatorial; N10 on C9 equatorial | 0.09
- 3: C1-S2-C3-C4 -80°; C8-C9-N10-C11 -63°; S2 on C3 equatorial; C6 on C5 equatorial; N10 on C9 equatorial | 0.32
- 4: C1-S2-C3-C4 -64°; C8-C9-N10-C11 145°; S2 on C3 equatorial; C6 on C5 equatorial; N10 on C9 equatorial | 1.29
- 5: C1-S2-C3-C4 163°; C8-C9-N10-C11 168° | 4.42

**CS[C@H]1C[C@H](CO)CC[C@H]1NC(C)=O**

- 1: C1-S2-C3-C4 83°; C4-C5-C6-O7 60°; C5-C6-O7-H24 66°; C9-C10-N11-C12 -83°; C10-N11-C12-C13 178°; S2 on C3 axial; C6 on C5 equatorial; N11 on C10 equatorial | 0.00
- 2: C1-S2-C3-C4 83°; C4-C5-C6-O7 -60°; C5-C6-O7-H24 -72°; C9-C10-N11-C12 -83°; C10-N11-C12-C13 179°; S2 on C3 axial; C6 on C5 equatorial; N11 on C10 equatorial | 0.37
- 3: C1-S2-C3-C4 -179°; C4-C5-C6-O7 62°; C5-C6-O7-H24 -72°; C9-C10-N11-C12 -76°; C10-N11-C12-C13 -171°; S2 on C3 equatorial; C6 on C5 axial; N11 on C10 axial | 2.38
- 4: C1-S2-C3-C4 68°; C4-C5-C6-O7 56°; C5-C6-O7-H24 177°; C9-C10-N11-C12 -77°; C10-N11-C12-C13 -173°; S2 on C3 equatorial; C6 on C5 axial; N11 on C10 axial | 2.88
- 5: C1-S2-C3-C4 69°; C4-C5-C6-O7 57°; C5-C6-O7-H24 65°; C9-C10-N11-C12 -78°; C10-N11-C12-C13 -170°; S2 on C3 equatorial; C6 on C5 axial; N11 on C10 axial | 3.00

**CS[C@H]1C[C@H](CO)CC[C@@H]1NC(C)=O**

- 1: C1-S2-C3-C4 -73°; C4-C5-C6-O7 57°; C5-C6-O7-H24 64°; C9-C10-N11-C12 77°; C10-N11-C12-C13 172°; S2 on C3 equatorial; C6 on C5 axial; N11 on C10 equatorial | 0.00
- 2: C1-S2-C3-C4 -75°; C4-C5-C6-O7 -62°; C5-C6-O7-H24 -180°; C9-C10-N11-C12 78°; C10-N11-C12-C13 175°; S2 on C3 equatorial; C6 on C5 axial; N11 on C10 equatorial | 0.62
- 3: C1-S2-C3-C4 72°; C4-C5-C6-O7 176°; C5-C6-O7-H24 -62°; C9-C10-N11-C12 77°; C10-N11-C12-C13 171°; S2 on C3 equatorial; C6 on C5 axial; N11 on C10 equatorial | 1.12
- 4: C1-S2-C3-C4 70°; C4-C5-C6-O7 -62°; C5-C6-O7-H24 -178°; C9-C10-N11-C12 78°; C10-N11-C12-C13 172°; S2 on C3 equatorial; C6 on C5 axial; N11 on C10 equatorial | 1.58
- 5: C1-S2-C3-C4 79°; C4-C5-C6-O7 174°; C5-C6-O7-H24 82°; C9-C10-N11-C12 -69°; C10-N11-C12-C13 -172°; S2 on C3 equatorial; C6 on C5 axial; N11 on C10 equatorial | 1.75